Calculated electron affinities of radicals (isolated molecules, 298.15 K, ±0.03 eV)

radical: anion; electron affinity (eV)
- [CH2]C(=O)N(C(=O)n1cnnc1C(F)(F)CC)c1cccc(C)c1: [CH2-]C(=O)N(C(=O)n1cnnc1C(F)(F)CC)c1cccc(C)c1; 2.942